Bond dissociation enthalpy by substituent (calculated, isolated molecules, 298.15 K, machine-learned potential, ±0.5 kcal/mol)

| substituent | molecule | product | bond dissociation enthalpy (kcal/mol) |
| --- | --- | --- | --- |
| dimethylamino | C=CC(N)C(=O)NCN(C)C | C=CC(N)C(=O)[N]CN(C)C + [H] | 109.3 |
| mercapto | C=CC(N)C(=O)NCS | C=CC(N)C(=O)[N]CS + [H] | 109.4 |
| H | C=CC(N)C(=O)NC | C=CC(N)C(=O)[N]C + [H] | 109.5 |
| aminomethyl | C=CC(N)C(=O)NCCN | C=CC(N)C(=O)[N]CCN + [H] | 109.6 |
| methoxycarbonyl | C=CC(N)C(=O)NCC(=O)OC | C=CC(N)C(=O)[N]CC(=O)OC + [H] | 109.7 |
| vinyl | C=CCNC(=O)C(N)C=C | C=CC[N]C(=O)C(N)C=C + [H] | 109.7 |
| phenyl | C=CC(N)C(=O)NCc1ccccc1 | C=CC(N)C(=O)[N]Cc1ccccc1 + [H] | 109.9 |
| carboxy | C=CC(N)C(=O)NCC(=O)O | C=CC(N)C(=O)[N]CC(=O)O + [H] | 110.1 |
| methoxy | C=CC(N)C(=O)NCOC | C=CC(N)C(=O)[N]COC + [H] | 110.3 |
| ethynyl | C#CCNC(=O)C(N)C=C | C#CC[N]C(=O)C(N)C=C + [H] | 110.4 |
| amino | C=CC(N)C(=O)NCN | C=CC(N)C(=O)[N]CN + [H] | 110.9 |
| acetyl | C=CC(N)C(=O)NCC(C)=O | C=CC(N)C(=O)[N]CC(C)=O + [H] | 111.1 |
| 2-oxopropyl | C=CC(N)C(=O)NCCC(C)=O | C=CC(N)C(=O)[N]CCC(C)=O + [H] | 111.3 |
| fluoro | C=CC(N)C(=O)NCF | C=CC(N)C(=O)[N]CF + [H] | 111.4 |
| hydroxy | C=CC(N)C(=O)NCO | C=CC(N)C(=O)[N]CO + [H] | 111.5 |
| cyano | C=CC(N)C(=O)NCC#N | C=CC(N)C(=O)[N]CC#N + [H] | 111.5 |
| benzyl | C=CC(N)C(=O)NCCc1ccccc1 | C=CC(N)C(=O)[N]CCc1ccccc1 + [H] | 111.5 |
| trifluoromethyl | C=CC(N)C(=O)NCC(F)(F)F | C=CC(N)C(=O)[N]CC(F)(F)F + [H] | 111.6 |
| bromo | C=CC(N)C(=O)NCBr | C=CC(N)C(=O)[N]CBr + [H] | 112.6 |
| acetamido | C=CC(N)C(=O)NCNC(C)=O | C=CC(N)C(=O)[N]CNC(C)=O + [H] | 113.0 |